Electron affinities of radicals (computed, gas phase, 298.15 K, ±2 kJ/mol)

| radical | anion | electron affinity (kJ/mol) |
| --- | --- | --- |
| [CH2]C(=O)CC=CC(=O)CC(=O)O | [CH2-]C(=O)CC=CC(=O)CC(=O)O | 255 |
| CC(=O)CC=CC(=O)[CH]C(=O)O | CC(=O)CC=CC(=O)[CH-]C(=O)O | 346 |
| CC(=O)CC=CC(=O)CC([O])=O | CC(=O)CC=CC(=O)CC(=O)[O-] | 396 |
| [CH2]C(=O)CC=CC(=O)CC(C)(C)C | [CH2-]C(=O)CC=CC(=O)CC(C)(C)C | 231 |
| CC(=O)[CH]C=CC(=O)CC(C)(C)C | CC(=O)[CH-]C=CC(=O)CC(C)(C)C | 252 |
| CC(=O)CC=CC(=O)[CH]C(C)(C)C | CC(=O)CC=CC(=O)[CH-]C(C)(C)C | 218 |
| [CH2]C(=O)CC=CC(=O)CC(F)(F)F | [CH2-]C(=O)CC=CC(=O)CC(F)(F)F | 242 |
| CC(=O)[CH]C=CC(=O)CC(F)(F)F | CC(=O)[CH-]C=CC(=O)CC(F)(F)F | 279 |
| CC(=O)CC=CC(=O)[CH]C(F)(F)F | CC(=O)CC=CC(=O)[CH-]C(F)(F)F | 305 |
| [CH2]C(=O)CC=CC(=O)CCN | [CH2-]C(=O)CC=CC(=O)CCN | 224 |
| CC(=O)[CH]C=CC(=O)CCN | CC(=O)[CH-]C=CC(=O)CCN | 251 |
| CC(=O)CC=CC(=O)[CH]CN | CC(=O)CC=CC(=O)[CH-]CN | 236 |
| CC(=O)CC=CC(=O)CC[NH] | CC(=O)CC=CC(=O)CC[NH-] | 148 |
| [CH2]C(=O)CC=CC(=O)CCc1ccccc1 | [CH2-]C(=O)CC=CC(=O)CCc1ccccc1 | 227 |
| CC(=O)[CH]C=CC(=O)CCc1ccccc1 | CC(=O)[CH-]C=CC(=O)CCc1ccccc1 | 244 |
| CC(=O)CC=CC(=O)[CH]Cc1ccccc1 | CC(=O)CC=CC(=O)[CH-]Cc1ccccc1 | 239 |
| [CH2]C(=O)CC=CC(=O)CCl | [CH2-]C(=O)CC=CC(=O)CCl | 237 |
| CC(=O)[CH]C=CC(=O)CCl | CC(=O)[CH-]C=CC(=O)CCl | 267 |
| CC(=O)CC=CC(=O)[CH]Cl | CC(=O)CC=CC(=O)[CH-]Cl | 236 |
| [CH2]C(=O)CC=CC(=O)CF | [CH2-]C(=O)CC=CC(=O)CF | 231 |
| CC(=O)[CH]C=CC(=O)CF | CC(=O)[CH-]C=CC(=O)CF | 261 |
| CC(=O)CC=CC(=O)[CH]F | CC(=O)CC=CC(=O)[CH-]F | 214 |
| [CH2]C(=O)NCC(=O)C=CCBr | [CH2-]C(=O)NCC(=O)C=CCBr | 189 |
| CC(=O)[N]CC(=O)C=CCBr | CC(=O)[N-]CC(=O)C=CCBr | 320 |
| CC(=O)N[CH]C(=O)C=CCBr | CC(=O)N[CH-]C(=O)C=CCBr | 222 |
| [CH2]C(=O)NCC(=O)C=CCC(F)(F)F | [CH2-]C(=O)NCC(=O)C=CCC(F)(F)F | 195 |
| CC(=O)[N]CC(=O)C=CCC(F)(F)F | CC(=O)[N-]CC(=O)C=CCC(F)(F)F | 323 |
| CC(=O)N[CH]C(=O)C=CCC(F)(F)F | CC(=O)N[CH-]C(=O)C=CCC(F)(F)F | 223 |
| [CH2]C(=O)NCC(=O)C=CCC(N)=O | [CH2-]C(=O)NCC(=O)C=CCC(N)=O | 228 |
| CC(=O)[N]CC(=O)C=CCC(N)=O | CC(=O)[N-]CC(=O)C=CCC(N)=O | 336 |
| CC(=O)N[CH]C(=O)C=CCC(N)=O | CC(=O)N[CH-]C(=O)C=CCC(N)=O | 223 |
| CC(=O)NCC(=O)C=C[CH]C(N)=O | CC(=O)NCC(=O)C=C[CH-]C(N)=O | 266 |
| CC(=O)NCC(=O)C=CCC([NH])=O | CC(=O)NCC(=O)C=CCC([NH-])=O | 329 |
| [CH2]C(=O)NCC(=O)C=CCCN | [CH2-]C(=O)NCC(=O)C=CCCN | 202 |
| CC(=O)[N]CC(=O)C=CCCN | CC(=O)[N-]CC(=O)C=CCCN | 324 |
| CC(=O)N[CH]C(=O)C=CCCN | CC(=O)N[CH-]C(=O)C=CCCN | 213 |
| CC(=O)NCC(=O)C=CCC[NH] | CC(=O)NCC(=O)C=CCC[NH-] | 130 |
| [CH2]C(=O)NCC(=O)C=CCN | [CH2-]C(=O)NCC(=O)C=CCN | 165 |
| CC(=O)N[CH]C(=O)C=CCN | CC(=O)N[CH-]C(=O)C=CCN | 201 |